**Enthalpies of homolysis (computed, isolated molecules, 298.15 K, machine-learned potential, ±0.4 kcal/mol)**

[C-]#[N+]CS(C)(=O)=O

| bond | radicals formed | enthalpy of homolysis (kcal/mol) |
| --- | --- | --- |
| C-S | [C-]#[N+][CH2] + C[S](=O)=O | 60.0 |
| C-S | [C-]#[N+]C[S](=O)=O + [CH3] | 74.1 |
| C-H | [C-]#[N+][CH]S(C)(=O)=O + [H] | 95.8 |
| C-H | [C-]#[N+]CS([CH2])(=O)=O + [H] | 105.0 |

Nc1nc(CO)c[nH]1

| bond | radicals formed | enthalpy of homolysis (kcal/mol) |
| --- | --- | --- |
| C-N | [NH2] + OCc1c[nH][c]n1 | 110.4 |
| C-C | Nc1n[c]c[nH]1 + [CH2]O | 106.7 |
| C-O | [CH2]c1c[nH]c(N)n1 + [OH] | 82.4 |
| N-H | [NH]c1nc(CO)c[nH]1 + [H] | 83.9 |
| C-H | Nc1nc([CH]O)c[nH]1 + [H] | 82.6 |
| O-H | Nc1nc(C[O])c[nH]1 + [H] | 105.7 |
| C-H | Nc1nc(CO)[c][nH]1 + [H] | 119.5 |
| N-H | NC1=NC(CO)=C[N]1 + [H] | 79.2 |

CC1(CO)CCCO1

| bond | radicals formed | enthalpy of homolysis (kcal/mol) |
| --- | --- | --- |
| C-C | [CH3] + OC[C]1CCCO1 | 86.7 |
| C-C | C[C]1CCCO1 + [CH2]O | 83.8 |
| C-O | [CH2]C1(C)CCCO1 + [OH] | 97.7 |
| C-H | [CH2]C1(CO)CCCO1 + [H] | 102.6 |
| C-H | CC1([CH]O)CCCO1 + [H] | 95.2 |
| O-H | CC1(C[O])CCCO1 + [H] | 106.5 |
| C-H | CC1(CO)[CH]CCO1 + [H] | 99.0 |
| C-H | CC1(CO)C[CH]CO1 + [H] | 98.5 |
| C-H | CC1(CO)CC[CH]O1 + [H] | 93.6 |

O=C(CS)NCF

| bond | radicals formed | enthalpy of homolysis (kcal/mol) |
| --- | --- | --- |
| C-C | O=[C]NCF + [CH2]S | 82.2 |
| C-S | [CH2]C(=O)NCF + [SH] | 71.1 |
| C-N | O=[C]CS + [NH]CF | 96.6 |
| C-N | [NH]C(=O)CS + [CH2]F | 102.2 |
| C-F | [CH2]NC(=O)CS + [F] | 108.6 |
| C-H | O=C([CH]S)NCF + [H] | 86.7 |
| S-H | O=C(C[S])NCF + [H] | 87.1 |
| N-H | O=C(CS)[N]CF + [H] | 110.5 |
| C-H | O=C(CS)N[CH]F + [H] | 98.8 |